Conformers, computed (gas phase, atoms numbered as in the SMILES, hydrogens last, ±0.4 kJ/mol)

COC(=O)[C@@H]1CC[C@](NN)(NO)N1

conformer: shape | energy above the lowest (kJ/mol)
1: C1-O2-C3-O4 -2°; O2-C3-C5-C6 -87°; C7-C8-N9-N10 61°; C8-N9-N10-H23 77°; C7-C8-N11-O12 -171°; hydrogen bond N11-H···O4 2.14 Å | 0.00
2: C1-O2-C3-O4 0°; O2-C3-C5-C6 -51°; C7-C8-N9-N10 -177°; C8-N9-N10-H23 23°; C7-C8-N11-O12 52° | 4.67
3: C1-O2-C3-O4 -1°; O2-C3-C5-C6 90°; C7-C8-N9-N10 159°; C8-N9-N10-H23 79°; C7-C8-N11-O12 -167°; hydrogen bond O12-H···N13 2.15 Å | 4.85
4: C1-O2-C3-O4 1°; O2-C3-C5-C6 95°; C7-C8-N9-N10 172°; C8-N9-N10-H23 -148°; C7-C8-N11-O12 -66°; hydrogen bond O12-H···N13 2.11 Å | 4.90
5: C1-O2-C3-O4 3°; O2-C3-C5-C6 -173°; C7-C8-N9-N10 170°; C8-N9-N10-H23 79°; C7-C8-N11-O12 53° | 5.26

O=C(CC(=O)C1CC1)c1ccc(C(F)(F)F)cc1

1: O1-C2-C3-C4 101°; C2-C3-C4-O5 116°; C3-C4-C6-C7 144°; O1-C2-C9-C10 6°; C11-C12-C13-F14 -156° | 0.00
2: O1-C2-C3-C4 99°; C2-C3-C4-O5 113°; C3-C4-C6-C7 146°; O1-C2-C9-C10 8°; C11-C12-C13-F14 40° | 0.04
3: O1-C2-C3-C4 97°; C2-C3-C4-O5 113°; C3-C4-C6-C7 147°; O1-C2-C9-C10 10°; C11-C12-C13-F14 -153° | 0.10
4: O1-C2-C3-C4 -102°; C2-C3-C4-O5 -117°; C3-C4-C6-C7 152°; O1-C2-C9-C10 -7°; C11-C12-C13-F14 -156° | 0.10
5: O1-C2-C3-C4 0°; C2-C3-C4-O5 -112°; C3-C4-C6-C7 143°; O1-C2-C9-C10 179°; C11-C12-C13-F14 -30° | 8.12

Cc1ccc(CC(=O)OO)cc1

1: C4-C5-C6-C7 -73°; C5-C6-C7-O8 74°; C6-C7-O9-O10 178°; C7-O9-O10-H20 0°; hydrogen bond O10-H···O8 1.84 Å | 0.00
2: C4-C5-C6-C7 74°; C5-C6-C7-O8 -75°; C6-C7-O9-O10 -178°; C7-O9-O10-H20 0°; hydrogen bond O10-H···O8 1.84 Å | 0.01
3: C4-C5-C6-C7 74°; C5-C6-C7-O8 -69°; C6-C7-O9-O10 -179°; C7-O9-O10-H20 1°; hydrogen bond O10-H···O8 1.84 Å | 0.05
4: C4-C5-C6-C7 100°; C5-C6-C7-O8 81°; C6-C7-O9-O10 177°; C7-O9-O10-H20 1°; hydrogen bond O10-H···O8 1.84 Å | 0.11

Fc1ccc([C@@H](c2ccccc2)C2CC2)cc1

1: C4-C5-C6-C7 -49°; C5-C6-C7-C8 -55°; C5-C6-C13-C14 152° | 0.00
2: C4-C5-C6-C7 -103°; C5-C6-C7-C8 -142°; C5-C6-C13-C14 -90° | 0.33
3: C4-C5-C6-C7 -40°; C5-C6-C7-C8 -74°; C5-C6-C13-C14 36° | 0.47
4: C4-C5-C6-C7 133°; C5-C6-C7-C8 109°; C5-C6-C13-C14 157° | 0.69

COC(=O)COC(=O)[C@@H](N)Cl

1: C1-O2-C3-O4 -1°; O2-C3-C5-O6 -176°; C3-C5-O6-C7 75°; C5-O6-C7-O8 1°; O6-C7-C9-N10 154° | 0.00
2: C1-O2-C3-O4 3°; O2-C3-C5-O6 12°; C3-C5-O6-C7 72°; C5-O6-C7-O8 -1°; O6-C7-C9-N10 152° | 2.33
3: C1-O2-C3-O4 -1°; O2-C3-C5-O6 -175°; C3-C5-O6-C7 73°; C5-O6-C7-O8 3°; O6-C7-C9-N10 -43° | 6.84
4: C1-O2-C3-O4 0°; O2-C3-C5-O6 179°; C3-C5-O6-C7 180°; C5-O6-C7-O8 -3°; O6-C7-C9-N10 150° | 7.49
5: C1-O2-C3-O4 0°; O2-C3-C5-O6 15°; C3-C5-O6-C7 -167°; C5-O6-C7-O8 -3°; O6-C7-C9-N10 152° | 9.96

COC(=O)CCCCS

1: C1-O2-C3-O4 1°; O2-C3-C5-C6 -165°; C3-C5-C6-C7 70°; C5-C6-C7-C8 -180°; C6-C7-C8-S9 -180° | 0.00
2: C1-O2-C3-O4 -1°; O2-C3-C5-C6 -54°; C3-C5-C6-C7 -68°; C5-C6-C7-C8 71°; C6-C7-C8-S9 66° | 1.74
3: C1-O2-C3-O4 -1°; O2-C3-C5-C6 168°; C3-C5-C6-C7 -65°; C5-C6-C7-C8 -56°; C6-C7-C8-S9 -62° | 1.75
4: C1-O2-C3-O4 1°; O2-C3-C5-C6 -171°; C3-C5-C6-C7 70°; C5-C6-C7-C8 -176°; C6-C7-C8-S9 -65° | 2.28
5: C1-O2-C3-O4 0°; O2-C3-C5-C6 175°; C3-C5-C6-C7 178°; C5-C6-C7-C8 179°; C6-C7-C8-S9 -66° | 2.31